Bond dissociation enthalpies of OB(O)CNCc1ncon1, computed (isolated molecules, 298.15 K, from a machine-learned potential, ±0.5 kcal/mol)

bond,radicals formed,bond dissociation enthalpy (kcal/mol)
C-N,[NH]CB(O)O + [CH2]c1ncon1,73.4
C-N,[CH2]B(O)O + [NH]Cc1ncon1,80.3
C-H,OB(O)CN[CH]c1ncon1 + [H] (hydrogen atom),81.4
C-H,OB(O)[CH]NCc1ncon1 + [H] (hydrogen atom),88.9
N-H,OB(O)C[N]Cc1ncon1 + [H] (hydrogen atom),95.5
C-B,O[B]O + [CH2]NCc1ncon1,97.3
C-C,[CH2]NCB(O)O + [c]1ncon1,105.2
O-H,[O]B(O)CNCc1ncon1 + [H] (hydrogen atom),115.1
C-H,OB(O)CNCc1n[c]on1 + [H] (hydrogen atom),118.8
B-O,[OH] (hydroxyl radical) + O[B]CNCc1ncon1,151.0